**Conformers of CCOc1sncc1C(=O)N[C@H]1CS[C@H](Cl)[C@H]1OC(F)(F)F (calculated, gas phase, atoms numbered as in the SMILES, hydrogens last, ±0.004 eV)**

{"conformer": "1", "shape": "C1-C2-O3-C4 178°; C2-O3-C4-S5 -1°; C7-C8-C9-O10 1°; C8-C9-N11-C12 -175°; C9-N11-C12-C13 84°", "delta_e_ev": 0.000}
{"conformer": "2", "shape": "C1-C2-O3-C4 178°; C2-O3-C4-S5 6°; C7-C8-C9-O10 -7°; C8-C9-N11-C12 167°; C9-N11-C12-C13 151°", "delta_e_ev": 0.023}
{"conformer": "3", "shape": "C1-C2-O3-C4 80°; C2-O3-C4-S5 12°; C7-C8-C9-O10 -1°; C8-C9-N11-C12 -178°; C9-N11-C12-C13 87°", "delta_e_ev": 0.046}
{"conformer": "4", "shape": "C1-C2-O3-C4 -81°; C2-O3-C4-S5 -7°; C7-C8-C9-O10 -3°; C8-C9-N11-C12 172°; C9-N11-C12-C13 161°", "delta_e_ev": 0.083}